Calculated positions (bohr) and forces (hartree/bohr, ±0.00018), a distorted molecule. Atoms in the order of the SMILES, hydrogens last

O=C(OO)C1CCCCC1

Energy above the relaxed shape: 0.0125 hartree

atom x y z Fx Fy Fz
O1 0.872 -5.154 0.131 0.0008 -0.0016 -0.0041
C2 -0.055 -3.593 1.511 0.0053 -0.0047 -0.0019
O3 -0.987 -4.208 3.784 0.0006 -0.0025 0.0007
O4 -0.618 -6.842 4.224 -0.0138 -0.0013 0.0307
C5 -0.271 -0.852 1.042 -0.0208 0.0251 0.0154
C6 -2.049 -0.354 -1.208 0.0012 -0.0423 -0.0229
C7 -2.290 2.434 -1.865 0.0041 -0.0202 0.0241
C8 0.293 3.515 -2.280 0.0107 0.0404 -0.0243
C9 2.066 3.151 -0.084 -0.0020 -0.0079 0.0370
C10 2.307 0.323 0.618 0.0047 0.0041 -0.0245
H11 0.107 -7.397 2.673 0.0102 -0.0031 -0.0232
H12 -1.137 0.004 2.778 0.0065 -0.0057 -0.0129
H13 -1.132 -1.477 -2.878 -0.0191 0.0209 0.0248
H14 -3.934 -1.288 -0.815 0.0194 0.0121 -0.0055
H15 -3.505 2.642 -3.456 -0.0074 0.0038 -0.0137
H16 -3.197 3.350 -0.252 -0.0001 0.0041 -0.0010
H17 1.213 2.669 -3.979 -0.0094 0.0052 0.0085
H18 0.053 5.624 -2.673 0.0073 -0.0258 0.0025
H19 3.949 3.915 -0.379 0.0005 0.0007 -0.0076
H20 1.395 4.151 1.666 -0.0004 -0.0058 -0.0159
H21 3.203 -0.691 -0.975 -0.0027 0.0034 0.0050
H22 3.518 0.044 2.227 0.0043 0.0007 0.0088